**Bonds broken and formed, calculated (isolated molecules, 298.15 K, bond dissociation enthalpies in kcal/mol, ±0.5 kcal/mol)**

CC(C)C1CN1O + CCl → CON1CC1C(C)C + Cl
Broken: O-H in CC(C)C1CN1O 86.2, C-Cl in CCl 83.6
Formed: O-C in CON1CC1C(C)C 66.1, H-Cl in Cl 103.0
ΔH = 169.8 - 169.1 = 0.7 kcal/mol